**Isomers of C6H13ClO (computed, gas phase, 298.15 K, ±0.4 kcal/mol)**

isomer: enthalpy above the lowest of these (kcal/mol)
- CC(C)[C@@H](Cl)CCO: 0.0
- CC(C)(C)COCCl: 5.8
- CC[C@@H](Cl)CCOC: 10.0
- CC(C)COCCCl: 10.4